Bond dissociation enthalpy by substituent, calculated (isolated molecules, 298.15 K, ±2 kJ/mol)

substituent,molecule,product,bond dissociation enthalpy (kJ/mol)
ethynyl,C#CC(NC(=O)c1ccccc1)c1ccccc1,C#C[CH]c1ccccc1 + [NH]C(=O)c1ccccc1,301
vinyl,C=CC(NC(=O)c1ccccc1)c1ccccc1,C=C[CH]c1ccccc1 + [NH]C(=O)c1ccccc1,303
cyano,N#CC(NC(=O)c1ccccc1)c1ccccc1,N#C[CH]c1ccccc1 + [NH]C(=O)c1ccccc1,308
formyl,O=CC(NC(=O)c1ccccc1)c1ccccc1,O=C[CH]c1ccccc1 + [NH]C(=O)c1ccccc1,328
methylthio,CSC(NC(=O)c1ccccc1)c1ccccc1,CS[CH]c1ccccc1 + [NH]C(=O)c1ccccc1,328
mercapto,O=C(NC(S)c1ccccc1)c1ccccc1,[NH]C(=O)c1ccccc1 + S[CH]c1ccccc1,333
amino,NC(NC(=O)c1ccccc1)c1ccccc1,N[CH]c1ccccc1 + [NH]C(=O)c1ccccc1,334
chloro,O=C(NC(Cl)c1ccccc1)c1ccccc1,[NH]C(=O)c1ccccc1 + Cl[CH]c1ccccc1,341
H,O=C(NCc1ccccc1)c1ccccc1,[NH]C(=O)c1ccccc1 + [CH2]c1ccccc1,344
methyl,CC(NC(=O)c1ccccc1)c1ccccc1,C[CH]c1ccccc1 + [NH]C(=O)c1ccccc1,344
bromo,O=C(NC(Br)c1ccccc1)c1ccccc1,[NH]C(=O)c1ccccc1 + Br[CH]c1ccccc1,347
ethyl,CCC(NC(=O)c1ccccc1)c1ccccc1,CC[CH]c1ccccc1 + [NH]C(=O)c1ccccc1,348
methoxy,COC(NC(=O)c1ccccc1)c1ccccc1,CO[CH]c1ccccc1 + [NH]C(=O)c1ccccc1,350
aminomethyl,NCC(NC(=O)c1ccccc1)c1ccccc1,NC[CH]c1ccccc1 + [NH]C(=O)c1ccccc1,356
hydroxy,O=C(NC(O)c1ccccc1)c1ccccc1,[NH]C(=O)c1ccccc1 + O[CH]c1ccccc1,359
hydroxymethyl,O=C(NC(CO)c1ccccc1)c1ccccc1,[NH]C(=O)c1ccccc1 + OC[CH]c1ccccc1,359
fluoro,O=C(NC(F)c1ccccc1)c1ccccc1,[NH]C(=O)c1ccccc1 + F[CH]c1ccccc1,366

substituent,molecule,product,bond dissociation enthalpy (kJ/mol)
methylthio,C#CCCCCSC,C#CCC[CH]CSC + [H],409
methylsulfonyl,C#CCCCCS(C)(=O)=O,C#CCC[CH]CS(C)(=O)=O + [H],412
isopropyl,C#CCCCCC(C)C,C#CCC[CH]CC(C)C + [H],413
chloro,C#CCCCCCl,C#CCC[CH]CCl + [H],413
H,C#CCCCC,C#CCC[CH]C + [H],413
allyl,C#CCCCCCC=C,C#CCC[CH]CCC=C + [H],414
cyclopropyl,C#CCCCCC1CC1,C#CCC[CH]CC1CC1 + [H],415
2-hydroxyethyl,C#CCCCCCCO,C#CCC[CH]CCCO + [H],415
isopropenyl,C#CCCCCC(=C)C,C#CCC[CH]CC(=C)C + [H],415
acetyl,C#CCCCCC(C)=O,C#CCC[CH]CC(C)=O + [H],415
fluoromethyl,C#CCCCCCF,C#CCC[CH]CCF + [H],417
2-oxopropyl,C#CCCCCCC(C)=O,C#CCC[CH]CCC(C)=O + [H],417
trifluoromethyl,C#CCCCCC(F)(F)F,C#CCC[CH]CC(F)(F)F + [H],418
hydroxy,C#CCCCCO,C#CCC[CH]CO + [H],418
methoxycarbonyl,C#CCCCCC(=O)OC,C#CCC[CH]CC(=O)OC + [H],419
cyanomethyl,C#CCCCCCC#N,C#CCC[CH]CCC#N + [H],419
nitro,C#CCCCC[N+](=O)[O-],C#CCC[CH]C[N+](=O)[O-] + [H],420
carboxy,C#CCCCCC(=O)O,C#CCC[CH]CC(=O)O + [H],421

substituent,molecule,product,bond dissociation enthalpy (kJ/mol)
silyl,C=Cc1cccc([SiH3])c1,C=Cc1cc[c]c([SiH3])c1 + [H],467
dimethylphosphino,C=Cc1cccc(P(C)C)c1,C=Cc1cc[c]c(P(C)C)c1 + [H],467
cyclobutyl,C=Cc1cccc(C2CCC2)c1,C=Cc1cc[c]c(C2CCC2)c1 + [H],470
methylthio,C=Cc1cccc(SC)c1,C=Cc1cc[c]c(SC)c1 + [H],471
4-methoxyphenyl,C=Cc1cccc(-c2ccc(OC)cc2)c1,C=Cc1cc[c]c(-c2ccc(OC)cc2)c1 + [H],472
ethyl,C=Cc1cccc(CC)c1,C=Cc1cc[c]c(CC)c1 + [H],472
4-chlorophenyl,C=Cc1cccc(-c2ccc(Cl)cc2)c1,C=Cc1cc[c]c(-c2ccc(Cl)cc2)c1 + [H],472
4-cyanophenyl,C=Cc1cccc(-c2ccc(C#N)cc2)c1,C=Cc1cc[c]c(-c2ccc(C#N)cc2)c1 + [H],473
methoxymethyl,C=Cc1cccc(COC)c1,C=Cc1cc[c]c(COC)c1 + [H],473
H,C=Cc1ccccc1 (styrene),C=Cc1cc[c]cc1 + [H],473
benzyl,C=Cc1cccc(Cc2ccccc2)c1,C=Cc1cc[c]c(Cc2ccccc2)c1 + [H],473
4-pyridyl,C=Cc1cccc(-c2ccncc2)c1,C=Cc1cc[c]c(-c2ccncc2)c1 + [H],473
oxiranyl,C=Cc1cccc(C2CO2)c1,C=Cc1cc[c]c(C2CO2)c1 + [H],474
carboxymethyl,C=Cc1cccc(CC(=O)O)c1,C=Cc1cc[c]c(CC(=O)O)c1 + [H],474
formyl,C=Cc1cccc(C=O)c1,C=Cc1cc[c]c(C=O)c1 + [H],476
acetoxy,C=Cc1cccc(OC(C)=O)c1,C=Cc1cc[c]c(OC(C)=O)c1 + [H],477
carboxy,C=Cc1cccc(C(=O)O)c1,C=Cc1cc[c]c(C(=O)O)c1 + [H],478
bromo,C=Cc1cccc(Br)c1,C=Cc1cc[c]c(Br)c1 + [H],479
fluoro,C=Cc1cccc(F)c1,C=Cc1cc[c]c(F)c1 + [H],483
nitro,C=Cc1cccc([N+](=O)[O-])c1,C=Cc1cc[c]c([N+](=O)[O-])c1 + [H],485